**Geometry and vibrations (computed, isolated molecules, Å, at the energy minimum)**

C#CCOc1cccc(CN)c1, C10H11NO

23
C#CCOc1cccc(CN)c1
C 2.950 -2.352 0.152
C 2.200 -2.087 -0.752
C 1.285 -1.779 -1.854
O -0.076 -1.965 -1.512
C -0.643 -1.053 -0.666
C -1.985 -1.285 -0.358
C -2.653 -0.407 0.476
C -1.997 0.703 1.009
C -0.661 0.928 0.706
C 0.075 2.105 1.290
N 0.850 2.797 0.259
C 0.022 0.044 -0.136
H 3.607 -2.588 0.953
H 1.466 -2.463 -2.679
H 1.456 -0.760 -2.210
H -2.476 -2.146 -0.786
H -3.694 -0.582 0.709
H -2.525 1.389 1.656
H -0.647 2.746 1.806
H 0.782 1.749 2.042
H 1.379 3.555 0.667
H 0.224 3.205 -0.424
H 1.060 0.245 -0.351

Harmonic vibrations (cm^-1): 37, 52, 71, 134, 176, 201, 254, 273, 290, 336, 400, 424, 459, 535, 536, 619, 629, 644, 682, 704, 731, 795, 851, 881, 901, 920, 943, 986, 1010, 1016, 1050, 1064, 1084, 1108, 1175, 1177, 1199, 1280, 1288, 1307, 1341, 1357, 1400, 1428, 1481, 1503, 1516, 1529, 1645, 1651, 1659, 2178, 3000, 3044, 3057, 3120, 3178, 3194, 3210, 3218, 3462, 3499, 3589
Zero-point energy: 493.4 kJ/mol
Entropy at 298.15 K (vibrations below 60 cm^-1 counted as 60): 444.5 J/(mol K)
Rotational constants (GHz): 1.203, 0.715, 0.511

C#CCOc1cccc(Cc2ccccc2)c1, C16H14O

31
C#CCOc1cccc(Cc2ccccc2)c1
C 2.826 0.679 -0.973
C 2.856 -0.398 -0.434
C 2.854 -1.694 0.250
O 1.981 -2.641 -0.340
C 0.639 -2.401 -0.246
C -0.184 -3.359 -0.842
C -1.556 -3.190 -0.807
C -2.120 -2.071 -0.194
C -1.301 -1.119 0.397
C -1.875 0.122 1.042
C -1.176 1.379 0.586
C -0.459 2.170 1.478
C 0.214 3.309 1.041
C 0.173 3.669 -0.299
C -0.543 2.884 -1.201
C -1.208 1.748 -0.761
C 0.086 -1.292 0.377
H 2.784 1.629 -1.446
H 3.841 -2.145 0.191
H 2.603 -1.554 1.304
H 0.271 -4.210 -1.326
H -2.195 -3.929 -1.272
H -3.194 -1.938 -0.187
H -2.939 0.182 0.806
H -1.795 0.044 2.128
H -0.423 1.893 2.524
H 0.768 3.911 1.748
H 0.691 4.554 -0.642
H -0.581 3.158 -2.246
H -1.749 1.130 -1.466
H 0.709 -0.522 0.807

Harmonic vibrations (cm^-1): 20, 22, 40, 49, 76, 165, 175, 201, 251, 255, 308, 328, 347, 407, 409, 449, 471, 531, 553, 559, 626, 629, 636, 642, 687, 704, 711, 728, 774, 794, 831, 858, 868, 896, 922, 928, 942, 969, 986, 987, 1004, 1014, 1019, 1048, 1050, 1082, 1096, 1104, 1171, 1177, 1192, 1198, 1200, 1228, 1276, 1294, 1307, 1337, 1352, 1360, 1365, 1402, 1475, 1482, 1492, 1500, 1530, 1532, 1632, 1644, 1650, 1655, 2177, 3035, 3038, 3083, 3122, 3170, 3171, 3178, 3183, 3194, 3194, 3204, 3209, 3211, 3459
Zero-point energy: 659.3 kJ/mol
Entropy at 298.15 K (vibrations below 60 cm^-1 counted as 60): 509.1 J/(mol K)
Rotational constants (GHz): 0.685, 0.382, 0.283